## Geometry (computed, isolated molecules, Å, at the energy minimum)

20
C7H8N2O3
H 0.476 1.361 1.355
H -3.302 1.327 1.110
H 2.626 -0.175 0.709
H -0.699 0.265 -1.973
C -1.405 1.218 0.424
N -2.395 0.937 1.288
O -1.525 1.944 -0.547
H 1.338 1.126 -0.858
C 0.831 0.256 -0.450
C 0.911 -0.896 -2.629
C 1.814 -0.704 0.212
C -0.019 -0.669 1.576
H 2.224 -1.451 -0.461
O -0.788 -1.022 2.428
H -2.249 0.259 2.021
C 0.027 -0.432 -1.562
C -0.046 0.610 0.751
H -0.515 -1.295 -1.168
O 1.047 -1.402 1.217
N 1.649 -1.255 -3.443
SMILES: N#CC[C@@H]1COC(=O)[C@@H]1C(N)=O

20
C7H8N2O3
C 0.548 -0.001 -0.247
H 2.956 0.643 -0.827
O 1.508 1.155 -2.178
C -0.818 0.298 0.353
H 3.681 0.613 0.762
C -1.631 0.623 -0.896
H -0.752 -0.958 2.086
H -0.729 1.188 0.977
H -2.419 1.351 -0.729
C -1.510 -2.072 0.489
N -1.568 -3.041 -0.140
C 0.561 0.839 -1.513
O 1.503 0.178 1.924
O -0.695 1.205 -1.823
N 2.906 0.417 0.155
H -2.050 -0.275 -1.352
C -1.402 -0.812 1.224
H -2.391 -0.534 1.587
C 1.700 0.227 0.723
H 0.603 -1.045 -0.577
SMILES: N#CC[C@@H]1COC(=O)[C@H]1C(N)=O

20
C7H10O3
H -0.794 1.991 0.569
O 0.804 0.089 -1.095
H 0.624 3.209 -1.339
C 0.032 -2.079 0.905
H -1.848 1.760 -0.811
C 1.410 -2.478 1.327
H 1.555 -3.537 1.145
H 1.543 2.115 -2.409
C -1.489 -0.041 0.353
H 2.131 -1.892 0.757
O -0.775 -2.825 0.398
C 0.581 2.303 -1.943
H -1.774 -0.744 -0.425
C 0.177 1.129 -1.098
H -2.345 0.103 1.014
C -1.052 1.292 -0.231
H -0.173 2.465 -2.715
C -0.365 -0.624 1.175
H 1.560 -2.237 2.377
O 0.197 0.001 2.047
SMILES: CC(=O)CCC(=O)C(C)=O

14
CH8B2O2Si
H 1.709 -1.325 -0.615
H -2.172 -0.322 -2.513
B 0.990 -0.695 0.098
B -1.284 -0.298 -0.798
H 2.490 0.640 2.153
H 0.556 1.837 1.444
H 2.513 1.826 0.072
Si 1.681 0.990 0.963
O -1.709 -0.924 -1.925
H -1.202 1.416 0.146
H -0.886 -0.847 1.257
C -0.477 -1.139 0.286
H -0.655 -2.194 0.092
O -1.555 1.033 -0.659
SMILES: OB(O)CB[SiH3]